**Computed enthalpies of homolysis of CS(=O)(=O)CNS(=O)(=O)c1cccc(Br)c1 (gas phase, 298.15 K, ±3 kJ/mol)**

bond	radicals formed	enthalpy of homolysis (kJ/mol)
C-H	CS(=O)(=O)CNS(=O)(=O)c1[c]c(Br)ccc1 + hydrogen atom ([H])	483
C-H	CS(=O)(=O)CNS(=O)(=O)c1[c]ccc(Br)c1 + hydrogen atom ([H])	482
C-H	CS(=O)(=O)CNS(=O)(=O)c1cc[c]c(Br)c1 + hydrogen atom ([H])	479
C-H	CS(=O)(=O)CNS(=O)(=O)c1c[c]cc(Br)c1 + hydrogen atom ([H])	474
C-H	[CH2]S(=O)(=O)CNS(=O)(=O)c1cccc(Br)c1 + hydrogen atom ([H])	438
N-H	CS(=O)(=O)C[N]S(=O)(=O)c1cccc(Br)c1 + hydrogen atom ([H])	434
C-H	CS(=O)(=O)[CH]NS(=O)(=O)c1cccc(Br)c1 + hydrogen atom ([H])	391
C-N	[CH2]S(C)(=O)=O + [NH]S(=O)(=O)c1cccc(Br)c1	383
C-S	CS(=O)(=O)CN[S](=O)=O + Brc1c[c]ccc1	358
C-Br	CS(=O)(=O)CNS(=O)(=O)c1c[c]ccc1 + bromine atom ([Br])	341
N-S	CS(=O)(=O)C[NH] + O=[S](=O)c1cccc(Br)c1	310
C-S	methyl radical ([CH3]) + O=[S](=O)CNS(=O)(=O)c1cccc(Br)c1	304
C-S	C[S](=O)=O + [CH2]NS(=O)(=O)c1cccc(Br)c1	276